Computed positions (Å) and forces (meV/Å, ±9), one bond to hydrogen stretched or pressed. Atoms in the order of the SMILES, hydrogens last

molecule	bond	relaxed length (Å)	length (Å)	force on H, away from its neighbour (meV/Å)	energy above the relaxed shape (meV)
O=[N+]([O-])/C=C/C=C/C=C\[C@@H]1CO1	C6–H15	1.084	1.193	-2749	166
CC(=O)CC/N=C/c1cccs1	C1–H15	1.090	1.003	3700	148

**O=[N+]([O-])/C=C/C=C/C=C\[C@@H]1CO1**

atom x y z Fx Fy Fz
O1 0.959 -4.397 3.822 -8 5 -5
N2 0.325 -3.468 3.332 27 -17 -5
O3 -0.773 -3.090 3.715 -19 10 6
C4 0.957 -2.792 2.218 -17 10 -1
C5 0.359 -1.754 1.624 150 -72 -21
C6 0.943 -1.040 0.518 2230 -769 -827
C7 0.329 0.011 -0.064 129 -13 -88
C8 0.901 0.745 -1.170 -32 43 -16
C9 0.328 1.781 -1.809 -9 -34 27
C10 -0.989 2.361 -1.510 10 24 -23
C11 -1.790 2.959 -2.585 9 -2 39
O12 -1.073 3.786 -1.676 -1 -10 -2
H13 1.913 -3.219 1.964 -10 15 -4
H14 -0.607 -1.440 1.999 -13 15 -7
H15 2.007 -1.399 0.115 -2451 827 929
H16 -0.637 0.315 0.320 1 -21 19
H17 1.879 0.419 -1.504 10 -17 6
H18 0.861 2.258 -2.621 8 9 -9
H19 -1.520 1.997 -0.641 -9 -2 8
H20 -1.403 2.946 -3.596 11 1 -24
H21 -2.867 2.988 -2.484 -16 -2 -3

**CC(=O)CC/N=C/c1cccs1**

atom x y z Fx Fy Fz
C1 2.657 -2.394 -0.188 -1269 1972 2582
C2 1.177 -2.189 -0.368 -22 20 97
O3 0.391 -2.355 0.540 -16 11 -29
C4 0.719 -1.776 -1.752 -10 -15 -10
C5 -0.658 -1.133 -1.748 7 -15 -10
N6 -0.564 0.187 -1.152 1 -2 11
C7 -1.160 0.359 -0.040 -7 -1 11
C8 -1.113 1.627 0.664 6 -2 -17
C9 -1.711 1.927 1.862 9 19 -7
C10 -1.466 3.261 2.277 7 -13 3
C11 -0.685 3.939 1.382 0 -15 -22
S12 -0.245 2.974 0.039 -10 10 20
H13 3.154 -1.424 -0.239 -39 25 61
H14 2.857 -2.856 0.774 -26 50 34
H15 3.029 -2.956 -0.931 1367 -2077 -2740
H16 1.452 -1.097 -2.190 3 5 -9
H17 0.716 -2.680 -2.370 3 14 14
H18 -1.000 -1.015 -2.776 2 3 0
H19 -1.363 -1.778 -1.214 3 4 2
H20 -1.727 -0.439 0.448 1 4 -5
H21 -2.299 1.211 2.415 -11 -11 13
H22 -1.845 3.695 3.188 -2 1 0
H23 -0.346 4.959 1.445 5 12 3